Proton affinities of CC(=O)NC1CCC(CN)CC1Cl (calculated, gas phase, 298.15 K, ±0.02 eV)

{"ion_formed": "CC(=O)NC1CCC(C[NH3+])CC1Cl", "atom": "N", "proton_affinity_ev": 9.491}
{"ion_formed": "CC(=[OH+])NC1CCC(CN)CC1Cl", "atom": "O", "proton_affinity_ev": 9.444}